Effects of one substituent, computed (gas phase, 298.15 K, ±2 kJ/mol)

Addition of hydrogen cyanide to the carbonyl group with C#N:

substituent,molecule,product,reaction enthalpy (kJ/mol)
chloro,CSCC(=O)CCl,CSCC(O)(C#N)CCl,-53
methylsulfonyl,CSCC(=O)CS(C)(=O)=O,CSCC(O)(C#N)CS(C)(=O)=O,-34
ethynyl,C#CCC(=O)CSC,C#CCC(O)(C#N)CSC,-52
nitroamino,CSCC(=O)CN[N+](=O)[O-],CSCC(O)(C#N)CN[N+](=O)[O-],-43
dimethoxyphosphoryl,COP(=O)(CC(=O)CSC)OC,COP(=O)(CC(O)(C#N)CSC)OC,-40

Bond dissociation enthalpy:

substituent,molecule,product,bond dissociation enthalpy (kJ/mol)
formyl,NCCC(=O)c1cccc(C=O)c1,NC[CH]C(=O)c1cccc(C=O)c1 + [H],391
H,NCCC(=O)c1ccccc1,NC[CH]C(=O)c1ccccc1 + [H],391
methylsulfonyl,CS(=O)(=O)c1cccc(C(=O)CCN)c1,CS(=O)(=O)c1cccc(C(=O)[CH]CN)c1 + [H],391
ethyl,CCc1cccc(C(=O)CCN)c1,CCc1cccc(C(=O)[CH]CN)c1 + [H],391
hydroxymethyl,NCCC(=O)c1cccc(CO)c1,NC[CH]C(=O)c1cccc(CO)c1 + [H],392

substituent,molecule,product,bond dissociation enthalpy (kJ/mol)
4-(trifluoromethyl)phenyl,C=CN(C)Cc1ccc(C(F)(F)F)cc1,[CH]=CN(C)Cc1ccc(C(F)(F)F)cc1 + [H],472
silyl,C=CN(C)C[SiH3],[CH]=CN(C)C[SiH3] + [H],475
4-pyridyl,C=CN(C)Cc1ccncc1,[CH]=CN(C)Cc1ccncc1 + [H],478
4-methoxyphenyl,C=CN(C)Cc1ccc(OC)cc1,[CH]=CN(C)Cc1ccc(OC)cc1 + [H],476
methoxy,C=CN(C)COC,[CH]=CN(C)COC + [H],473